Calculated electron affinities of radicals (gas phase, 298.15 K, ±2 kJ/mol):

radical: anion; electron affinity (kJ/mol)
- NC(=O)[CH]NCC(N)=O: NC(=O)[CH-]NCC(N)=O; 178
- [CH2]C(=O)NCC=CCO: [CH2-]C(=O)NCC=CCO; 190
- NC(=O)C[N]CC(N)=O: NC(=O)C[N-]CC(N)=O; 191
- [CH2]C(=O)NCOC(=O)O: [CH2-]C(=O)NCOC(=O)O; 194
- O=C(Cl)[C]1CO1: O=C(Cl)[C-]1CO1; 217
- [C-]#[N+]CC([CH2])=O: [C-]#[N+]CC([CH2-])=O; 234
- [C]#CC(C)(C)CC: [C-]#CC(C)(C)CC; 284
- CC(=O)[N]CC=CCO: CC(=O)[N-]CC=CCO; 303
- [O]B(O)OC[SiH3]: [O-]B(O)OC[SiH3]; 330
- [NH]C(=O)CNCC(N)=O: [NH-]C(=O)CNCC(N)=O; 351
- [C]#Cc1cnsn1: [C-]#Cc1cnsn1; 359
- CC(=O)[N]COC(=O)O: CC(=O)[N-]COC(=O)O; 367
- O=C(O)[N]C(F)F: O=C(O)[N-]C(F)F; 373
- CC(=O)NCOC([O])=O: CC(=O)NCOC(=O)[O-]; 394
- [O]C(=O)NC(F)F: O=C([O-])NC(F)F; 394
- CN(C)N(C#N)C([O])=O: CN(C)N(C#N)C(=O)[O-]; 421